# Computed conformers (isolated molecules, atoms numbered as in the SMILES, hydrogens last, machine-learned potential, ±0.1 kcal/mol)

## C=Cc1cccc2cc[nH]c12

conformer: shape, energy above the lowest (kcal/mol)
- 1: C1-C2-C3-C4 -28°, 0.00
- 2: C1-C2-C3-C4 -180°, 0.07

## CO[C@H]1CO[C@H](C)C1

- 1: C1-O2-C3-C4 166°, 0.00
- 2: C1-O2-C3-C4 75°, 0.29
- 3: C1-O2-C3-C4 -56°, 2.58

## CC(C)[C@H]1CSC[C@H](/C=N/O)C[C@H]1OC(F)(F)F

- 1: C1-C2-C4-C5 171°; C7-C8-C9-N10 122°; C9-N10-O11-H33 180°; C12-C13-O14-C15 -87°; C13-O14-C15-F16 58°, 0.00
- 2: C1-C2-C4-C5 -46°; C7-C8-C9-N10 -124°; C9-N10-O11-H33 -179°; C12-C13-O14-C15 -93°; C13-O14-C15-F16 -64°, 0.21
- 3: C1-C2-C4-C5 -171°; C7-C8-C9-N10 -11°; C9-N10-O11-H33 179°; C12-C13-O14-C15 -122°; C13-O14-C15-F16 62°, 0.89
- 4: C1-C2-C4-C5 68°; C7-C8-C9-N10 -6°; C9-N10-O11-H33 -180°; C12-C13-O14-C15 -71°; C13-O14-C15-F16 76°, 0.96
- 5: C1-C2-C4-C5 176°; C7-C8-C9-N10 108°; C9-N10-O11-H33 -179°; C12-C13-O14-C15 -84°; C13-O14-C15-F16 -57°, 2.12

## CC(C)[C@H]1CSC[C@H](/C=N/O)C[C@@H]1OC(F)(F)F

- 1: C1-C2-C4-C5 72°; C7-C8-C9-N10 114°; C9-N10-O11-H33 -179°; C12-C13-O14-C15 100°; C13-O14-C15-F16 64°, 0.00
- 2: C1-C2-C4-C5 61°; C7-C8-C9-N10 -138°; C9-N10-O11-H33 -178°; C12-C13-O14-C15 123°; C13-O14-C15-F16 -59°, 1.75
- 3: C1-C2-C4-C5 -59°; C7-C8-C9-N10 -125°; C9-N10-O11-H33 -179°; C12-C13-O14-C15 93°; C13-O14-C15-F16 -55°, 2.27
- 4: C1-C2-C4-C5 73°; C7-C8-C9-N10 -123°; C9-N10-O11-H33 179°; C12-C13-O14-C15 101°; C13-O14-C15-F16 63°, 2.47
- 5: C1-C2-C4-C5 171°; C7-C8-C9-N10 116°; C9-N10-O11-H33 -180°; C12-C13-O14-C15 113°; C13-O14-C15-F16 -59°, 4.01